Electron affinities of radicals, computed (isolated molecules, 298.15 K, ±0.5 kcal/mol)

radical	anion	electron affinity (kcal/mol)
C=CCCOC(=S)C[N]C(C)=O	C=CCCOC(=S)C[N-]C(C)=O	70.8
[CH2]C(=O)NCC(=S)OCCC=C	C=CCCOC(=S)CNC([CH2-])=O	43.3